Geometry and vibrations (calculated, isolated molecules, Å, at the energy minimum):

**c1ccc(C[C@]23NCS[C@@H]2[C@H]2CC[C@H]2N3)cc1, C14H18N2S**

35
c1ccc(C[C@]23NCS[C@@H]2[C@H]2CC[C@H]2N3)cc1
C 3.171 0.517 -3.063
C 3.165 1.474 -2.053
C 2.488 1.235 -0.863
C 1.806 0.033 -0.662
C 1.039 -0.226 0.605
C -0.318 0.510 0.624
N -0.094 1.922 0.905
C 0.239 2.019 2.319
S -0.484 0.546 3.259
C -1.268 0.027 1.728
C -1.625 -1.376 1.285
C -3.126 -1.735 1.311
C -3.283 -1.148 -0.114
C -1.741 -1.100 -0.258
N -1.129 0.215 -0.547
C 1.822 -0.920 -1.681
C 2.498 -0.683 -2.875
H 3.699 0.705 -3.987
H 3.689 2.410 -2.192
H 2.471 1.988 -0.088
H 1.627 0.065 1.474
H 0.855 -1.296 0.697
H -0.970 2.398 0.723
H 1.314 1.974 2.473
H -0.144 2.945 2.737
H -2.168 0.636 1.607
H -0.922 -2.132 1.625
H -3.717 -1.279 2.103
H -3.281 -2.811 1.332
H -3.699 -0.143 -0.124
H -3.817 -1.763 -0.835
H -1.345 -1.891 -0.896
H -0.561 0.183 -1.385
H 1.307 -1.862 -1.534
H 2.500 -1.436 -3.651

Vibrational wavenumbers, cm⁻¹: 25, 53, 78, 108, 135, 153, 208, 236, 252, 289, 314, 364, 412, 437, 455, 470, 513, 520, 566, 606, 629, 650, 669, 699, 711, 744, 773, 800, 819, 844, 856, 861, 880, 902, 907, 929, 934, 955, 971, 977, 986, 1005, 1019, 1043, 1047, 1051, 1081, 1089, 1093, 1114, 1130, 1138, 1162, 1173, 1190, 1200, 1224, 1234, 1238, 1253, 1256, 1262, 1276, 1294, 1302, 1324, 1327, 1343, 1365, 1369, 1394, 1419, 1462, 1482, 1483, 1489, 1502, 1514, 1532, 1631, 1653, 3022, 3060, 3069, 3070, 3076, 3078, 3103, 3118, 3122, 3140, 3142, 3161, 3180, 3190, 3200, 3207, 3505, 3522
Zero-point energy: 188.4 kcal/mol
Entropy at 298.15 K (vibrations below 60 cm^-1 counted as 60): 492.6 J/(mol K)
Rotational constants (GHz): 0.738, 0.321, 0.250

**CC(C)[C@]1(C)CN[C@H](S)c2nnc(C#N)nc21, C11H15N5S**

32
CC(C)[C@]1(C)CN[C@H](S)c2nnc(C#N)nc21
C -0.859 -2.101 -0.005
C 0.305 -1.525 0.800
C 0.201 -1.995 2.249
C 0.421 0.019 0.690
C 1.750 0.510 1.281
C -0.747 0.720 1.399
N -0.872 2.097 0.929
C -1.322 2.191 -0.428
S -3.048 1.528 -0.652
C -0.382 1.422 -1.300
N -0.360 1.748 -2.585
N 0.473 1.109 -3.399
C 1.258 0.184 -2.851
C 2.174 -0.473 -3.756
N 2.913 -1.007 -4.467
N 1.293 -0.206 -1.574
C 0.439 0.410 -0.770
H -0.853 -3.187 0.073
H -0.798 -1.848 -1.062
H -1.823 -1.752 0.367
H 1.230 -1.921 0.375
H 1.032 -1.652 2.863
H 0.199 -3.084 2.277
H -0.729 -1.657 2.709
H 1.824 1.593 1.195
H 1.815 0.249 2.336
H 2.587 0.055 0.754
H -0.543 0.749 2.468
H -1.673 0.155 1.251
H -1.462 2.643 1.540
H -1.336 3.230 -0.747
H -3.106 1.796 -1.962

Vibrational wavenumbers, cm⁻¹: 43, 57, 58, 86, 113, 148, 176, 198, 212, 215, 237, 242, 251, 272, 300, 339, 351, 367, 390, 401, 416, 468, 479, 522, 534, 565, 581, 609, 688, 705, 727, 732, 815, 848, 864, 879, 900, 933, 949, 963, 980, 986, 1027, 1065, 1103, 1116, 1143, 1164, 1180, 1209, 1213, 1242, 1252, 1278, 1291, 1347, 1357, 1371, 1378, 1394, 1406, 1413, 1428, 1439, 1488, 1492, 1498, 1502, 1510, 1516, 1517, 1524, 1562, 1569, 2297, 2703, 3016, 3038, 3042, 3046, 3053, 3103, 3109, 3115, 3118, 3120, 3122, 3128, 3137, 3556
Zero-point energy: 160.5 kcal/mol
Entropy at 298.15 K (vibrations below 60 cm^-1 counted as 60): 540.5 J/(mol K)
Rotational constants (GHz): 0.546, 0.388, 0.281

**CC(C)[C@]1(C)CN[C@@H](S)c2nnc(C#N)nc21, C11H15N5S**

32
CC(C)[C@]1(C)CN[C@@H](S)c2nnc(C#N)nc21
C 1.642 -1.648 0.377
C 1.619 -0.412 -0.519
C 2.990 0.254 -0.508
C 0.461 0.573 -0.185
C 0.497 1.771 -1.142
C 0.502 1.108 1.257
N -0.131 0.193 2.200
C -1.540 0.048 1.998
S -2.470 1.638 2.287
C -1.783 -0.402 0.594
N -2.923 -1.037 0.360
N -3.189 -1.455 -0.873
C -2.273 -1.205 -1.803
C -2.589 -1.672 -3.134
N -2.831 -2.039 -4.203
N -1.103 -0.576 -1.651
C -0.841 -0.156 -0.422
H 1.874 -1.387 1.408
H 2.403 -2.341 0.020
H 0.687 -2.174 0.380
H 1.416 -0.741 -1.542
H 3.257 0.617 0.485
H 3.746 -0.477 -0.795
H 3.057 1.086 -1.207
H -0.416 2.360 -1.049
H 1.337 2.421 -0.903
H 0.590 1.437 -2.173
H 1.539 1.241 1.561
H 0.030 2.098 1.273
H 0.066 0.459 3.155
H -1.945 -0.687 2.687
H -3.678 1.106 2.068

Vibrational wavenumbers, cm⁻¹: 39, 54, 61, 92, 121, 136, 157, 204, 216, 220, 252, 257, 259, 304, 308, 334, 351, 361, 391, 416, 426, 430, 480, 513, 542, 572, 591, 600, 691, 701, 724, 726, 793, 844, 858, 882, 913, 935, 944, 956, 974, 1015, 1031, 1071, 1104, 1106, 1146, 1165, 1180, 1210, 1211, 1245, 1249, 1280, 1294, 1343, 1368, 1370, 1382, 1398, 1409, 1414, 1429, 1441, 1487, 1493, 1495, 1502, 1509, 1512, 1513, 1524, 1563, 1570, 2298, 2702, 2991, 3036, 3038, 3041, 3043, 3103, 3110, 3111, 3116, 3120, 3123, 3130, 3139, 3553
Zero-point energy: 160.6 kcal/mol
Entropy at 298.15 K (vibrations below 60 cm^-1 counted as 60): 538.8 J/(mol K)
Rotational constants (GHz): 0.519, 0.402, 0.271